## Bonds broken and formed (computed, gas phase, 298.15 K, bond dissociation enthalpies in kcal/mol, ±0.5 kcal/mol)

CC(C)C1CCN(S(C)(=O)=O)C(=O)C1 + water, O → 2-propanol, CC(C)O + CS(=O)(=O)N1CCCCC1=O
Broken: C-C in CC(C)C1CCN(S(C)(=O)=O)C(=O)C1 85.2, O-H in water, O 118.6
Formed: C-O in 2-propanol, CC(C)O 95.4, C-H in CS(=O)(=O)N1CCCCC1=O 98.0
ΔH = 203.8 - 193.4 = 10.4 kcal/mol

mercaptocyclopropane, SC1CC1 + chloromethane, CCl → methylthiocyclopropane, CSC1CC1 + hydrogen chloride, Cl
Broken: S-H in mercaptocyclopropane, SC1CC1 83.2, C-Cl in chloromethane, CCl 83.6
Formed: S-C in methylthiocyclopropane, CSC1CC1 70.2, H-Cl in hydrogen chloride, Cl 103.0
ΔH = 166.8 - 173.2 = -6.4 kcal/mol

OC1CCCCC1C(F)(F)F + hydrogen, [H][H] → fluoroform, FC(F)F + cyclohexanol, OC1CCCCC1
Broken: C-C in OC1CCCCC1C(F)(F)F 100.5, H-H in hydrogen, [H][H] 104.1
Formed: C-H in fluoroform, FC(F)F 106.6, C-H in cyclohexanol, OC1CCCCC1 99.7
ΔH = 204.6 - 206.3 = -1.7 kcal/mol